# Computed deprotonation enthalpies (gas phase, 298.15 K, ±0.02 eV)

## CC(=O)c1nc(N)cc(CN)n1

ion formed: atom; deprotonation enthalpy (eV)
CC(=O)c1nc([NH-])cc(CN)n1: N; 14.974
[CH2-]C(=O)c1nc(N)cc(CN)n1: C; 15.788
CC(=O)c1nc(N)cc(C[NH-])n1: N; 16.559

## NCc1cnc(C(F)(F)F)nc1

[NH-]Cc1cnc(C(F)(F)F)nc1: N; 16.235